**Calculated proton affinities of C#Cc1c(Oc2nnn[nH]2)ccc2n[nH]c(C)c12 (gas phase, 298.15 K, from a machine-learned potential, ±0.7 kcal/mol)**

ion formed                               atom  proton affinity (kcal/mol)
C#Cc1c(Oc2[nH]nn[nH+]2)ccc2n[nH]c(C)c12  N     217.1
C#Cc1c(Oc2n[nH+]n[nH]2)ccc2n[nH]c(C)c12  N     213.0
C#Cc1c(Oc2nn[nH+][nH]2)ccc2n[nH]c(C)c12  N     199.7
C#Cc1c([OH+]c2nnn[nH]2)ccc2n[nH]c(C)c12  O     169.4